Computed vibrations of C#CCN(C(=O)O)c1ccc(C)cc1, C11H11NO2 (isolated molecules, harmonic)

Frequencies (harmonic, cm-1): 16, 36, 59, 67, 94, 99, 186, 208, 269, 310, 320, 359, 381, 410, 417, 472, 529, 546, 593, 629, 645, 660, 674, 720, 744, 785, 821, 838, 846, 926, 941, 964, 984, 1009, 1038, 1063, 1066, 1132, 1139, 1205, 1232, 1244, 1279, 1319, 1344, 1372, 1393, 1419, 1437, 1463, 1483, 1496, 1505, 1560, 1628, 1665, 1787, 2178, 3039, 3079, 3106, 3128, 3131, 3176, 3177, 3201, 3214, 3463, 3808
Zero-point energy: 123.7 kcal/mol
Entropy at 298.15 K (vibrations below 60 cm^-1 counted as 60): 489.4 J/(mol K)
Rotational constants (GHz): 1.233, 0.451, 0.355